# Calculated electron affinities of radicals (isolated molecules, 298.15 K, machine-learned potential, ±2 kJ/mol)

{"radical": "COC(=O)c1ccncc1C([O])=O", "anion": "COC(=O)c1ccncc1C(=O)[O-]", "electron_affinity_kj_per_mol": 394.2}